Distorted molecules, calculated positions (Å), displacements from the relaxed shape (Å), forces (eV/Å, ±0.009) and work on the way back, half of force times distance (eV). Atoms in the order of the SMILES, hydrogens last

CN(C)[C@@H](O)/C=C\C(=O)C=O:

atom x y z dx dy dz Fx Fy Fz work
C1 1.27 -0.48 1.11 0.00 -0.01 -0.05 -0.34 0.36 2.80 0.07
N2 0.60 0.28 0.09 0.00 0.00 -0.01 -0.54 -0.05 -0.59 0.00
C3 1.37 1.45 -0.32 -0.01 0.01 -0.02 0.53 -0.53 0.94 0.01
C4 0.19 -0.54 -1.08 -0.02 -0.01 -0.04 0.74 0.94 1.39 0.04
O5 1.27 -1.26 -1.62 0.00 0.03 -0.02 -0.20 -0.74 -0.11 0.01
C6 -0.90 -1.49 -0.66 -0.03 0.02 0.01 3.32 -1.80 -3.41 0.08
C7 -1.79 -1.24 0.22 0.04 0.01 0.01 -4.11 -0.57 3.02 0.07
C8 -1.94 0.02 1.02 -0.01 0.01 0.03 0.53 -0.55 -2.54 0.04
O9 -2.25 0.02 2.16 -0.02 0.01 -0.01 -0.51 -0.03 2.11 0.01
C10 -1.76 1.33 0.31 -0.03 -0.02 0.00 0.64 2.01 -0.14 0.03
O11 -2.03 1.58 -0.85 -0.02 0.02 -0.01 -0.04 -0.61 0.60 0.01
H12 1.41 0.18 2.04 0.01 0.00 0.02 -0.29 -0.79 -1.39 0.02
H13 2.24 -0.84 0.87 -0.01 0.00 0.03 0.81 -0.19 -0.58 0.01
H14 0.69 -1.36 1.47 0.03 -0.04 0.02 0.09 0.67 -0.52 0.02
H15 1.59 2.06 0.57 0.04 -0.01 -0.01 -0.15 -0.16 -0.25 0.00
H16 2.36 1.16 -0.73 0.01 -0.01 -0.01 -0.17 0.11 -0.12 0.00
H17 0.81 2.03 -1.02 0.00 0.01 0.01 -0.26 0.32 -0.48 0.00
H18 -0.18 0.19 -1.78 0.00 0.03 0.01 -0.33 0.17 -0.60 0.00
H19 1.81 -0.70 -2.17 0.00 0.01 -0.02 -0.04 0.23 -0.07 0.00
H20 -0.79 -2.48 -1.18 0.03 -0.02 -0.01 -0.47 0.95 0.61 0.02
H21 -2.57 -2.03 0.48 -0.01 -0.02 0.01 1.18 1.11 -0.27 0.02
H22 -1.40 2.17 0.99 0.01 0.03 -0.02 -0.39 -0.86 -0.39 0.01

Sum of the work: 0.47 eV. Energy above the relaxed shape: 0.47 eV

Cc1ccc(CC(=O)OC(=O)CCCO)cc1:

atom x y z dx dy dz Fx Fy Fz work
C1 2.70 -1.14 2.29 0.00 0.00 -0.03 -2.44 -0.18 3.28 0.05
C2 2.04 -0.13 1.46 -0.02 0.00 0.06 0.65 0.67 -4.12 0.13
C3 2.39 -0.13 -0.01 0.07 0.02 -0.04 -1.67 0.15 2.22 0.10
C4 1.69 0.75 -0.85 -0.01 0.00 -0.02 1.21 -1.10 0.04 0.01
C5 0.77 1.67 -0.33 -0.02 -0.02 0.01 0.42 0.44 -1.10 0.01
C6 0.04 2.63 -1.26 -0.06 -0.01 0.02 5.48 0.71 -0.57 0.17
C7 -0.57 1.94 -2.34 0.12 0.05 -0.01 -4.61 -3.30 2.78 0.37
O8 -0.66 2.02 -3.47 -0.05 0.00 0.04 1.11 1.08 -4.57 0.12
O9 -1.61 1.01 -1.70 -0.01 -0.02 0.02 0.88 -0.96 -0.30 0.00
C10 -1.60 -0.35 -2.11 -0.01 -0.05 -0.02 1.40 2.73 -0.10 0.07
O11 -0.74 -0.76 -2.85 0.04 0.01 -0.02 -0.87 -0.20 0.58 0.02
C12 -2.67 -1.06 -1.39 0.00 -0.02 -0.04 -0.26 -0.17 1.04 0.02
C13 -2.35 -1.12 0.19 0.02 -0.02 0.04 -1.29 1.72 -2.03 0.07
C14 -1.11 -1.87 0.43 -0.02 0.00 -0.01 1.06 -0.57 0.98 0.02
O15 -0.80 -1.86 1.84 0.01 0.05 0.01 -4.52 -8.71 -1.99 0.25
C16 0.58 1.79 1.02 0.05 0.08 -0.01 1.73 -3.60 -0.52 0.10
C17 1.12 0.81 1.88 -0.04 -0.01 -0.01 0.86 0.66 1.78 0.03
H18 2.70 -0.80 3.41 -0.02 -0.02 0.07 -0.03 -0.84 -1.96 0.06
H19 2.16 -2.11 2.20 0.02 -0.04 -0.10 0.20 0.64 0.33 0.03
H20 3.67 -1.35 2.01 -0.05 0.00 0.00 2.33 -0.18 -0.71 0.06
H21 3.06 -0.92 -0.39 0.04 -0.05 -0.02 -0.35 0.76 0.16 0.03
H22 1.92 0.68 -1.92 0.00 -0.03 -0.03 -0.39 0.25 0.45 0.01
H23 0.84 3.27 -1.80 0.03 -0.01 0.01 -1.32 -0.50 1.19 0.01
H24 -0.63 3.21 -0.74 -0.04 -0.06 -0.01 -1.53 1.28 0.88 0.01
H25 -3.65 -0.56 -1.54 -0.03 -0.04 -0.02 0.77 -0.38 0.02 0.00
H26 -2.65 -2.06 -1.82 0.08 -0.03 -0.04 -0.40 -0.16 0.24 0.02
H27 -2.22 -0.06 0.57 0.06 0.03 0.03 -0.33 -1.00 -0.42 0.03
H28 -3.27 -1.55 0.60 -0.07 0.03 -0.06 0.59 -0.08 0.43 0.03
H29 -1.20 -2.89 0.10 0.00 0.02 -0.02 -0.17 -0.56 0.17 0.01
H30 -0.22 -1.50 -0.09 0.03 -0.06 0.02 -0.34 0.37 -0.16 0.02
H31 -0.42 -1.13 1.96 0.01 -0.08 -0.10 4.56 8.57 1.73 0.41
H32 -0.16 2.40 1.30 0.01 -0.03 -0.13 -2.40 2.47 1.58 0.15
H33 1.01 0.88 3.00 0.05 0.02 0.05 -0.33 -0.02 -1.31 0.04

Sum of the work: 2.47 eV. Energy above the relaxed shape: 2.43 eV

N/C=[O+]/[O-]:

atom x y z dx dy dz Fx Fy Fz work
N1 -0.27 0.51 0.93 0.00 0.00 0.00 -0.04 -0.05 -0.24 0.00
C2 -0.07 -0.02 -0.28 0.00 0.00 0.00 0.36 -0.38 -0.26 0.00
O3 0.84 -0.86 -0.46 0.00 0.00 0.00 0.03 -0.38 -1.24 0.00
O4 0.90 -1.34 -1.98 0.01 -0.04 -0.14 -0.30 0.75 1.71 0.14
H5 0.30 0.23 1.71 0.00 0.00 0.00 0.04 -0.03 0.01 0.00
H6 -1.01 1.17 1.07 0.00 0.00 0.00 -0.02 0.02 0.00 0.00
H7 -0.69 0.27 -1.12 0.00 0.00 0.00 -0.07 0.07 0.02 0.00

Sum of the work: 0.14 eV. Energy above the relaxed shape: 0.15 eV

C1=C(c2cccs2)[C@@H]([C@H]2CO2)CC1:

atom x y z dx dy dz Fx Fy Fz work
C1 -0.37 1.83 -0.84 0.01 -0.01 0.02 0.22 1.53 -0.64 0.01
C2 0.17 0.64 -0.57 0.07 0.01 0.00 -2.59 -0.67 1.18 0.09
C3 1.52 0.22 -0.58 0.03 0.02 0.06 0.10 1.41 -1.40 0.03
C4 2.00 -0.99 -0.24 -0.03 0.01 -0.01 0.08 -2.53 1.82 0.02
C5 3.39 -1.08 -0.39 -0.04 -0.01 0.05 1.10 1.85 -1.60 0.07
C6 3.92 0.09 -0.99 -0.02 0.03 0.02 -2.01 -2.81 1.51 0.01
S7 2.78 1.28 -1.35 0.06 0.05 -0.06 -1.55 -0.97 1.14 0.10
C8 -1.01 -0.26 -0.06 -0.01 0.04 0.03 0.66 -3.04 -2.67 0.10
C9 -1.06 -0.52 1.36 -0.10 -0.03 -0.05 3.09 4.07 3.88 0.31
C10 -1.62 -1.60 2.09 0.00 0.05 0.06 0.22 -2.29 -3.34 0.16
O11 -0.18 -1.52 1.91 0.01 0.07 0.00 -0.85 -0.38 -0.14 0.02
C12 -2.27 0.43 -0.51 0.01 -0.03 0.00 -1.37 0.55 -0.96 0.02
C13 -1.89 1.91 -0.67 -0.02 -0.02 -0.01 1.08 0.50 1.04 0.02
H14 0.29 2.67 -1.13 0.07 -0.01 0.04 -0.83 -0.39 0.15 0.02
H15 1.44 -1.86 0.28 0.00 -0.09 0.06 0.61 1.97 -1.12 0.12
H16 3.97 -1.97 -0.21 -0.06 -0.04 -0.02 0.07 0.20 0.16 0.01
H17 4.90 0.25 -1.21 -0.06 -0.02 0.06 2.66 0.40 -0.66 0.10
H18 -0.96 -1.34 -0.54 -0.02 -0.06 0.01 0.08 1.89 0.66 0.05
H19 -0.84 0.44 2.03 0.03 0.03 0.03 -0.96 -1.54 -1.55 0.06
H20 -2.06 -2.34 1.34 0.03 0.04 -0.05 0.19 0.44 1.64 0.03
H21 -1.94 -1.54 3.07 0.06 0.03 0.03 -0.79 0.10 1.45 0.00
H22 -2.60 0.03 -1.51 0.01 -0.05 -0.03 0.28 0.28 0.83 0.02
H23 -3.11 0.30 0.20 -0.02 -0.01 0.00 0.46 -0.06 -0.42 0.00
H24 -2.40 2.45 -1.45 -0.03 0.03 0.04 -0.18 -0.04 -0.80 0.01
H25 -2.14 2.51 0.23 -0.04 0.00 -0.01 0.24 -0.48 -0.15 0.00

Sum of the work: 1.41 eV. Energy above the relaxed shape: 1.40 eV